Calculated conformers (gas phase, atoms numbered as in the SMILES, hydrogens last, from a machine-learned potential, ±0.4 kJ/mol)

CCc1ccc2cc(C(N)=O)oc2c1:

conformer,shape,ΔE (kJ/mol)
1,C1-C2-C3-C4 80°; C7-C8-C9-N10 -180°; C8-C9-N10-H23 -178°,0.0
2,C1-C2-C3-C4 87°; C7-C8-C9-N10 -180°; C8-C9-N10-H23 180°,0.1
3,C1-C2-C3-C4 -9°; C7-C8-C9-N10 -179°; C8-C9-N10-H23 -3°,4.8
4,C1-C2-C3-C4 -81°; C7-C8-C9-N10 10°; C8-C9-N10-H23 172°,15.7

CCc1ccc2cc(CO)oc2c1:

conformer,shape,ΔE (kJ/mol)
1,C1-C2-C3-C4 83°; C7-C8-C9-O10 116°; C8-C9-O10-H24 56°,0.0
2,C1-C2-C3-C4 88°; C7-C8-C9-O10 -114°; C8-C9-O10-H24 -56°,0.1
3,C1-C2-C3-C4 74°; C7-C8-C9-O10 -114°; C8-C9-O10-H24 -56°,0.1
4,C1-C2-C3-C4 93°; C7-C8-C9-O10 115°; C8-C9-O10-H24 56°,0.2
5,C1-C2-C3-C4 88°; C7-C8-C9-O10 0°; C8-C9-O10-H24 179°,5.9

CCc1ccc2cc(Cl)oc2c1:

conformer,shape,ΔE (kJ/mol)
1,C1-C2-C3-C4 88°,0.0
2,C1-C2-C3-C4 0°,4.5

CCc1ccc2cc(NC(C)=O)oc2c1:

conformer,shape,ΔE (kJ/mol)
1,C1-C2-C3-C4 87°; C7-C8-N9-C10 0°; C8-N9-C10-C11 -179°,0.0
2,C1-C2-C3-C4 84°; C7-C8-N9-C10 -6°; C8-N9-C10-C11 1°,9.4
3,C1-C2-C3-C4 -167°; C7-C8-N9-C10 0°; C8-N9-C10-C11 1°,12.4
4,C1-C2-C3-C4 88°; C7-C8-N9-C10 180°; C8-N9-C10-C11 0°,14.6